# Conformers of O=[N+]([O-])[C@@H]1CCC=C[C@@H]1C1CC1 (computed, isolated molecules, atoms numbered as in the SMILES, hydrogens last, machine-learned potential, ±0.4 kJ/mol)

conformer  shape                                  energy above the lowest (kJ/mol)
1          O1-N2-C4-C5 19°; C8-C9-C10-C11 149°    0.00
2          O1-N2-C4-C5 15°; C8-C9-C10-C11 34°     5.02
3          O1-N2-C4-C5 80°; C8-C9-C10-C11 87°     7.76
4          O1-N2-C4-C5 -126°; C8-C9-C10-C11 -34°  13.01
5          O1-N2-C4-C5 -166°; C8-C9-C10-C11 176°  22.51